Relaxed molecules: computed positions (Å); atoms in the order of the SMILES, hydrogens last

CC(C)(C)c1cc(-c2ccc(F)cc2)no1:

Angles: C1–C2–C3 110°, C1–C2–C4 110°, C1–C2–C5 109°, C3–C2–C4 110°, C3–C2–C5 109°, C4–C2–C5 109°, C2–C5–C6 134°, C2–C5–O16 117°, C6–C5–O16 109°, C5–C6–C7 104°, C6–C7–C8 129°, C6–C7–N15 111°, C8–C7–N15 120°, C7–C8–C9 120°, C7–C8–C14 120°, C9–C8–C14 119°, C8–C9–C10 121°, C9–C10–C11 118°, C10–C11–F12 119°, C10–C11–C13 122°, F12–C11–C13 119°, C11–C13–C14 119°, C8–C14–C13 121°, C7–N15–O16 106°, C5–O16–N15 109°

{"atoms": ["C", "C", "C", "C", "C", "C", "C", "C", "C", "C", "C", "F", "C", "C", "N", "O", "H", "H", "H", "H", "H", "H", "H", "H", "H", "H", "H", "H", "H", "H"],
 "positions": [[-1.773, -0.483, -2.751], [-2.215, -0.891, -1.348], [-2.421, -2.408, -1.291], [-3.521, -0.179, -0.986], [-1.153, -0.505, -0.366], [0.057, 0.097, -0.477], [0.543, 0.154, 0.862], [1.813, 0.702, 1.354], [2.729, 1.269, 0.469], [3.936, 1.786, 0.925], [4.206, 1.728, 2.279], [5.369, 2.226, 2.729], [3.32, 1.173, 3.187], [2.121, 0.661, 2.718], [-0.318, -0.375, 1.701], [-1.394, -0.794, 0.927], [-2.542, -0.763, -3.469], [-1.623, 0.595, -2.818], [-0.846, -0.982, -3.032], [-1.5, -2.934, -1.54], [-2.736, -2.718, -0.295], [-3.19, -2.701, -2.005], [-4.299, -0.459, -1.696], [-3.85, -0.454, 0.015], [-3.395, 0.904, -1.022], [0.531, 0.446, -1.375], [2.509, 1.309, -0.588], [4.657, 2.225, 0.252], [3.573, 1.149, 4.236], [1.411, 0.223, 3.404]]}

Cc1ccc(/C=C/C=C/F)cc1:

Angles: C1–C2–C3 121°, C1–C2–C12 121°, C3–C2–C12 118°, C2–C3–C4 121°, C3–C4–C5 121°, C4–C5–C6 119°, C4–C5–C11 118°, C6–C5–C11 123°, C5–C6–C7 127°, C6–C7–C8 123°, C7–C8–C9 122°, C8–C9–F10 121°, C5–C11–C12 121°, C2–C12–C11 121°

{"atoms": ["C", "C", "C", "C", "C", "C", "C", "C", "C", "F", "C", "C", "H", "H", "H", "H", "H", "H", "H", "H", "H", "H", "H"],
 "positions": [[-1.078, 0.517, 4.073], [-0.806, 0.412, 2.599], [-1.618, 1.062, 1.673], [-1.382, 0.942, 0.31], [-0.322, 0.173, -0.179], [-0.111, 0.097, -1.624], [0.92, -0.49, -2.256], [1.054, -0.502, -3.696], [2.083, -1.083, -4.309], [2.194, -1.076, -5.646], [0.492, -0.479, 0.754], [0.252, -0.359, 2.114], [-1.898, -0.141, 4.365], [-0.202, 0.234, 4.653], [-1.356, 1.533, 4.349], [-2.444, 1.671, 2.02], [-2.025, 1.457, -0.393], [-0.868, 0.582, -2.231], [1.707, -0.973, -1.686], [0.296, -0.017, -4.298], [2.9, -1.597, -3.824], [1.318, -1.092, 0.419], [0.895, -0.874, 2.815]]}

N#CC[C@@H](O)/C=C\C(=O)OC(F)(F)F:

Angles: N1–C2–C3 175°, C2–C3–C4 109°, C3–C4–O5 111°, C3–C4–C6 110°, O5–C4–C6 105°, C4–C6–C7 128°, C6–C7–C8 123°, C7–C8–O9 128°, C7–C8–O10 109°, O9–C8–O10 123°, C8–O10–C11 118°, O10–C11–F12 112°, O10–C11–F13 112°, O10–C11–F14 106°, F12–C11–F13 109°, F12–C11–F14 109°, F13–C11–F14 109°

{"atoms": ["N", "C", "C", "C", "O", "C", "C", "C", "O", "O", "C", "F", "F", "F", "H", "H", "H", "H", "H", "H"],
 "positions": [[1.31, 0.801, -4.1], [0.693, 0.309, -3.256], [-0.126, -0.206, -2.161], [-0.56, 0.96, -1.257], [-1.274, 1.935, -1.992], [-1.512, 0.477, -0.206], [-1.213, -0.124, 0.951], [0.167, -0.401, 1.367], [1.163, -0.295, 0.712], [0.166, -0.829, 2.683], [1.37, -1.156, 3.254], [2.196, -0.125, 3.289], [1.96, -2.156, 2.623], [1.108, -1.531, 4.491], [0.449, -0.929, -1.585], [-1.006, -0.695, -2.578], [0.332, 1.387, -0.797], [-0.677, 2.332, -2.634], [-2.553, 0.658, -0.442], [-1.994, -0.413, 1.638]]}

CC#CC1C=CC=C1:

Angles: C1–C2–C3 180°, C2–C3–C4 180°, C3–C4–C5 114°, C3–C4–C8 114°, C5–C4–C8 103°, C4–C5–C6 109°, C5–C6–C7 109°, C6–C7–C8 109°, C4–C8–C7 109°

{"atoms": ["C", "C", "C", "C", "C", "C", "C", "C", "H", "H", "H", "H", "H", "H", "H", "H"],
 "positions": [[-3.02, 0.329, 1.53], [-1.853, 0.243, 0.657], [-0.886, 0.17, -0.061], [0.292, 0.08, -0.924], [1.401, 1.033, -0.551], [2.541, 0.344, -0.373], [2.281, -1.084, -0.58], [0.984, -1.261, -0.882], [-3.806, 0.923, 1.068], [-3.42, -0.661, 1.738], [-2.757, 0.794, 2.479], [-0.015, 0.284, -1.957], [1.256, 2.097, -0.459], [3.501, 0.763, -0.114], [3.024, -1.862, -0.494], [0.476, -2.191, -1.079]]}